Calculated reaction energies (isolated molecules, 298.15 K, from a machine-learned potential, ±3 kJ/mol):

reaction: reaction enthalpy (kJ/mol) | ΔG (kJ/mol)
CN(C)CC(O)(C#N)c1ccc(F)cc1 -> CN(C)C=C(C#N)c1ccc(F)cc1 + O (water): 1.4 | -49.8
CN(C)CC(O)(C#N)c1ccc(F)cc1 + O (water) -> CN(C)CC(O)(C(N)=O)c1ccc(F)cc1: -100.5 | -51.1
CN(C)CC(O)(C#N)c1ccc(F)cc1 + ClCl (chlorine) -> CN(C)CC(O)(C#N)c1ccc(F)c(Cl)c1 + Cl (hydrogen chloride): -110.0 | -107.1
CN(C)CC(O)(C#N)c1ccc(F)cc1 + ClCl (chlorine) -> CN(C)CC(O)(C#N)c1ccc(F)cc1Cl + Cl (hydrogen chloride): -109.6 | -105.3
CC(=O)Oc1ccc([N+](=O)[O-])s1 + 3 [H][H] (hydrogen) -> CC(=O)Oc1ccc(N)s1 + 2 O (water): -451.9 | -440.5
CC(=O)Oc1ccc([N+](=O)[O-])s1 + O (water) -> CC(=O)O (acetic acid) + O=[N+]([O-])c1ccc(O)s1: -10.2 | -16.3
CC(=O)Oc1ccc([N+](=O)[O-])s1 + O[N+](=O)[O-] (nitric acid) -> CC(=O)Oc1sc([N+](=O)[O-])cc1[N+](=O)[O-] + O (water): -104.6 | -97.3
CC(=O)Oc1ccc([N+](=O)[O-])s1 + C (methane) -> CC (ethane) + O=COc1ccc([N+](=O)[O-])s1: 45.5 | 44.4
Nc1ccc(-c2cccs2)cc1 (2-(4-aminophenyl)thiophene) + O[N+](=O)[O-] (nitric acid) -> Nc1ccc(-c2cccs2)cc1[N+](=O)[O-] + O (water): -134.2 | -127.3
Nc1ccc(-c2cccs2)cc1 (2-(4-aminophenyl)thiophene) + ClCl (chlorine) -> Nc1ccc(-c2cc(Cl)cs2)cc1 + Cl (hydrogen chloride): -117.4 | -115.4
Nc1ccc(-c2cccs2)cc1 (2-(4-aminophenyl)thiophene) + O[N+](=O)[O-] (nitric acid) -> Nc1ccc(-c2cccs2)c([N+](=O)[O-])c1 + O (water): -107.3 | -101.5
Nc1ccc(-c2cccs2)cc1 (2-(4-aminophenyl)thiophene) + ClCl (chlorine) -> Nc1ccc(-c2sccc2Cl)cc1 + Cl (hydrogen chloride): -115.3 | -112.8
C=CCOc1cccc(CN)c1 + ClCl (chlorine) -> C=CCOc1cc(Cl)cc(CN)c1 + Cl (hydrogen chloride): -125.6 | -122.8
C=CCOc1cccc(CN)c1 + [H][H] (hydrogen) -> CCCOc1cccc(CN)c1: -133.7 | -97.7
C=CCOc1cccc(CN)c1 + C=CC=C (1,3-butadiene) -> NCc1cccc(OCC2CC=CCC2)c1: -173.0 | -109.4
C=CCOc1cccc(CN)c1 + BrBr (bromine) -> NCc1cccc(OCC(Br)CBr)c1: -124.6 | -73.5
Cc1cc(Cl)cc(C2CC2)c1 + [H][H] (hydrogen) -> Cc1cc(Cl)cc(C(C)C)c1: -152.9 | -119.8
Cc1cc(Cl)cc(C2CC2)c1 + O[N+](=O)[O-] (nitric acid) -> Cc1cc(C2CC2)cc(Cl)c1[N+](=O)[O-] + O (water): -101.2 | -94.7
Cc1cc(Cl)cc(C2CC2)c1 + ClCl (chlorine) -> Cc1cc(C2CC2)cc(Cl)c1Cl + Cl (hydrogen chloride): -116.8 | -111.4
Cc1cc(Cl)cc(C2CC2)c1 + O[N+](=O)[O-] (nitric acid) -> Cc1cc(Cl)c([N+](=O)[O-])c(C2CC2)c1 + O (water): -98.6 | -93.7
N#CCCC(C#N)C(=O)O + C (methane) -> CC(C#N)C(=O)O + CCC#N: 7.7 | -1.8
N#CCCC(C#N)C(=O)O + C (methane) -> CC#N (acetonitrile) + CCC(C#N)C(=O)O: 3.3 | -1.5
N#CCCC(C#N)C(=O)O + ClCl (chlorine) -> N#CCCC(Cl)(C#N)C(=O)O + Cl (hydrogen chloride): -86.7 | -84.3
N#CCCC(C#N)C(=O)O + CN (methylamine) -> CNC(=O)C(C#N)CCC#N + O (water): -42.5 | -39.9
CC(C)c1cscn1 + C (methane) -> CCC (propane) + Cc1cscn1: 17.7 | 9.8
CC(C)c1cscn1 + ClCl (chlorine) -> CC(C)(Cl)c1cscn1 + Cl (hydrogen chloride): -133.8 | -129.3
CC(C)c1cscn1 + ClCl (chlorine) -> CC(C)c1ncsc1Cl + Cl (hydrogen chloride): -103.7 | -101.6
CC(C)c1cscn1 + ClCl (chlorine) -> CC(CCl)c1cscn1 + Cl (hydrogen chloride): -121.2 | -119.1
CSCOCOC(C)=O + OO (hydrogen peroxide) -> CC(=O)OCOCS(C)=O + O (water): -215.3 | -204.0
CSCOCOC(C)=O + ClCl (chlorine) -> CC(=O)OCOCSCCl + Cl (hydrogen chloride): -107.5 | -102.1
CSCOCOC(C)=O + ClCl (chlorine) -> CSCOC(Cl)OC(C)=O + Cl (hydrogen chloride): -130.8 | -126.6
CSCOCOC(C)=O + O (water) -> CC(=O)O (acetic acid) + CSCOCO: 1.3 | -2.9
C=CC1CC(C(F)(F)F)C(=O)O1 + ClCl (chlorine) -> C=CC1CC(Cl)(C(F)(F)F)C(=O)O1 + Cl (hydrogen chloride): -98.6 | -96.0
C=CC1CC(C(F)(F)F)C(=O)O1 + O (water) -> CC(O)C1CC(C(F)(F)F)C(=O)O1: -61.4 | -13.9
C=CC1CC(C(F)(F)F)C(=O)O1 + Br (hydrogen bromide) -> O=C1OC(CCBr)CC1C(F)(F)F: -76.2 | -30.5
C=CC1CC(C(F)(F)F)C(=O)O1 + BrBr (bromine) -> O=C1OC(C(Br)CBr)CC1C(F)(F)F: -118.3 | -68.7
CS(=O)c1cc(-c2ccc(C(F)(F)F)cc2)no1 + C (methane) -> Cc1ccc(-c2cc(S(C)=O)on2)cc1 + FC(F)F (fluoroform): 18.4 | 7.5
CS(=O)c1cc(-c2ccc(C(F)(F)F)cc2)no1 + O[N+](=O)[O-] (nitric acid) -> CS(=O)c1onc(-c2ccc(C(F)(F)F)cc2)c1[N+](=O)[O-] + O (water): -78.0 | -68.8
CS(=O)c1cc(-c2ccc(C(F)(F)F)cc2)no1 + ClCl (chlorine) -> O=S(CCl)c1cc(-c2ccc(C(F)(F)F)cc2)no1 + Cl (hydrogen chloride): -97.6 | -93.9
CS(=O)c1cc(-c2ccc(C(F)(F)F)cc2)no1 + ClCl (chlorine) -> CS(=O)c1onc(-c2ccc(C(F)(F)F)cc2)c1Cl + Cl (hydrogen chloride): -89.7 | -86.1
CSc1cocc1C=O + O[N+](=O)[O-] (nitric acid) -> CSc1c(C=O)coc1[N+](=O)[O-] + O (water): -89.8 | -85.2
CSc1cocc1C=O + O[N+](=O)[O-] (nitric acid) -> CSc1coc([N+](=O)[O-])c1C=O + O (water): -90.4 | -85.5
CSc1cocc1C=O + C#N (hydrogen cyanide) -> CSc1cocc1C(O)C#N: -49.2 | -2.5
CSc1cocc1C=O + ClCl (chlorine) -> O=Cc1cocc1SCCl + Cl (hydrogen chloride): -115.4 | -112.6
CC(C)c1ccc(N(C)C)cc1 + C (methane) -> CCC (propane) + Cc1ccc(N(C)C)cc1: 16.4 | 5.9
CC(C)c1ccc(N(C)C)cc1 + ClCl (chlorine) -> CC(C)c1ccc(N(C)C)cc1Cl + Cl (hydrogen chloride): -125.9 | -122.6
CC(C)c1ccc(N(C)C)cc1 + O[N+](=O)[O-] (nitric acid) -> CC(C)c1ccc(N(C)C)cc1[N+](=O)[O-] + O (water): -121.6 | -114.9
CC(C)c1ccc(N(C)C)cc1 + ClCl (chlorine) -> CC(C)c1ccc(N(C)CCl)cc1 + Cl (hydrogen chloride): -140.3 | -137.3